# Conformers (computed, gas phase, atoms numbered as in the SMILES, hydrogens last, ±0.1 kcal/mol)

## C[C@@]1(OC(F)(F)F)C[C@H](S(C)(=O)=O)[C@](S)([Si](C)(C)C)C1

{"conformer": "1", "shape": "C1-C2-O3-C4 50°; C2-O3-C4-F5 -78°; C8-C9-S10-C11 70°; C9-C14-S15-H30 -63°; C9-C14-Si16-C17 -172°", "delta_e_kcal_per_mol": 0.00}
{"conformer": "2", "shape": "C1-C2-O3-C4 50°; C2-O3-C4-F5 -80°; C8-C9-S10-C11 176°; C9-C14-S15-H30 -89°; C9-C14-Si16-C17 -44°", "delta_e_kcal_per_mol": 1.48}
{"conformer": "3", "shape": "C1-C2-O3-C4 -45°; C2-O3-C4-F5 -44°; C8-C9-S10-C11 178°; C9-C14-S15-H30 -90°; C9-C14-Si16-C17 -165°", "delta_e_kcal_per_mol": 1.61}
{"conformer": "4", "shape": "C1-C2-O3-C4 -50°; C2-O3-C4-F5 -161°; C8-C9-S10-C11 -60°; C9-C14-S15-H30 165°; C9-C14-Si16-C17 -72°", "delta_e_kcal_per_mol": 2.27}

## C[C@@H](c1ccnc(N(C)C)c1)[C@@H]1CCC[C@H](B(O)O)CC1

{"conformer": "1", "shape": "C1-C2-C3-C4 63°; N6-C7-N8-C9 -16°; C1-C2-C12-C13 -173°; C15-C16-B17-O18 3°; C16-B17-O18-H43 -1°", "delta_e_kcal_per_mol": 0.00}
{"conformer": "2", "shape": "C1-C2-C3-C4 62°; N6-C7-N8-C9 -165°; C1-C2-C12-C13 -178°; C15-C16-B17-O18 146°; C16-B17-O18-H43 -4°", "delta_e_kcal_per_mol": 0.63}
{"conformer": "3", "shape": "C1-C2-C3-C4 61°; N6-C7-N8-C9 164°; C1-C2-C12-C13 -170°; C15-C16-B17-O18 45°; C16-B17-O18-H43 -2°", "delta_e_kcal_per_mol": 2.55}
{"conformer": "4", "shape": "C1-C2-C3-C4 -120°; N6-C7-N8-C9 -167°; C1-C2-C12-C13 -176°; C15-C16-B17-O18 -7°; C16-B17-O18-H43 0°", "delta_e_kcal_per_mol": 2.69}
{"conformer": "5", "shape": "C1-C2-C3-C4 62°; N6-C7-N8-C9 165°; C1-C2-C12-C13 -178°; C15-C16-B17-O18 -14°; C16-B17-O18-H43 -180°", "delta_e_kcal_per_mol": 3.38}